Computed conformers (isolated molecules, atoms numbered as in the SMILES, hydrogens last, ±0.004 eV)

O=C(O)[C@@H]1CC[C@@H](CCl)CC1:

| conformer | shape | ΔE (eV) |
| --- | --- | --- |
| 1 | O1-C2-O3-H12 -1°; O1-C2-C4-C5 111°; C6-C7-C8-Cl9 -64°; C2 on C4 equatorial; C8 on C7 equatorial | 0.000 |
| 2 | O1-C2-O3-H12 0°; O1-C2-C4-C5 -118°; C6-C7-C8-Cl9 -174°; C2 on C4 equatorial; C8 on C7 equatorial | 0.029 |
| 3 | O1-C2-O3-H12 179°; O1-C2-C4-C5 104°; C6-C7-C8-Cl9 -64°; C2 on C4 equatorial; C8 on C7 equatorial | 0.220 |
| 4 | O1-C2-O3-H12 -1°; O1-C2-C4-C5 110°; C6-C7-C8-Cl9 -57° | 0.244 |
| 5 | O1-C2-O3-H12 -180°; O1-C2-C4-C5 -115°; C6-C7-C8-Cl9 -173°; C2 on C4 equatorial; C8 on C7 equatorial | 0.262 |

CC(C)(C)CS(=O)(=O)NCC#N:

| conformer | shape | ΔE (eV) |
| --- | --- | --- |
| 1 | C1-C2-C5-S6 -48°; C2-C5-S6-O7 -37°; C5-S6-N9-C10 72°; S6-N9-C10-C11 -84° | 0.000 |
| 2 | C1-C2-C5-S6 -174°; C2-C5-S6-O7 -64°; C5-S6-N9-C10 -74°; S6-N9-C10-C11 84° | 0.032 |
| 3 | C1-C2-C5-S6 -72°; C2-C5-S6-O7 168°; C5-S6-N9-C10 -93°; S6-N9-C10-C11 84° | 0.061 |
| 4 | C1-C2-C5-S6 -50°; C2-C5-S6-O7 77°; C5-S6-N9-C10 101°; S6-N9-C10-C11 -164° | 0.089 |
| 5 | C1-C2-C5-S6 -51°; C2-C5-S6-O7 -35°; C5-S6-N9-C10 99°; S6-N9-C10-C11 -169° | 0.107 |

CN(C)C[C@H](O)[C@@H](O)F:

| conformer | shape | ΔE (eV) |
| --- | --- | --- |
| 1 | C1-N2-C4-C5 75°; N2-C4-C5-O6 -177°; C4-C5-O6-H19 -75°; C4-C5-C7-O8 -57°; C5-C7-O8-H21 35°; hydrogen bond O8-H···N2 1.83 Å | 0.000 |
| 2 | C1-N2-C4-C5 162°; N2-C4-C5-O6 -45°; C4-C5-O6-H19 26°; C4-C5-C7-O8 76°; C5-C7-O8-H21 39°; hydrogen bond O6-H···N2 2.06 Å; hydrogen bond O8-H···O6 2.07 Å | 0.048 |
| 3 | C1-N2-C4-C5 76°; N2-C4-C5-O6 -180°; C4-C5-O6-H19 170°; C4-C5-C7-O8 67°; C5-C7-O8-H21 38°; hydrogen bond O8-H···O6 2.19 Å | 0.136 |
| 4 | C1-N2-C4-C5 68°; N2-C4-C5-O6 -89°; C4-C5-O6-H19 174°; C4-C5-C7-O8 64°; C5-C7-O8-H21 39°; hydrogen bond O8-H···O6 2.23 Å | 0.180 |
| 5 | C1-N2-C4-C5 163°; N2-C4-C5-O6 -47°; C4-C5-O6-H19 29°; C4-C5-C7-O8 171°; C5-C7-O8-H21 -30°; hydrogen bond O6-H···N2 2.10 Å; hydrogen bond O8-H···O6 2.13 Å | 0.180 |

O=S(=O)(c1ccc2ccccc2c1)[C@H]1CSN(/C=N\O)C1:

| conformer | shape | ΔE (eV) |
| --- | --- | --- |
| 1 | O1-S2-C4-C5 167°; O1-S2-C14-C15 -55°; S16-N17-C18-N19 -171°; C18-N19-O20-H33 175° | 0.000 |
| 2 | O1-S2-C4-C5 -152°; O1-S2-C14-C15 72°; S16-N17-C18-N19 -169°; C18-N19-O20-H33 173° | 0.036 |
| 3 | O1-S2-C4-C5 -153°; O1-S2-C14-C15 67°; S16-N17-C18-N19 -178°; C18-N19-O20-H33 -177° | 0.054 |
| 4 | O1-S2-C4-C5 -34°; O1-S2-C14-C15 176°; S16-N17-C18-N19 -176°; C18-N19-O20-H33 -180° | 0.066 |